Distorted molecules, computed positions (nm) and forces (kJ/mol/nm, ±9). Atoms in the order of the SMILES, hydrogens last

C#CCC[C@H](C=O)OC(F)(F)F

Energy above the relaxed shape: 162.8 kJ/mol

{"atoms": ["C", "C", "C", "C", "C", "C", "O", "O", "C", "F", "F", "F", "H", "H", "H", "H", "H", "H", "H"],
 "positions": [[0.0944, -0.2305, 0.19], [0.0461, -0.2141, 0.097], [-0.0284, -0.1838, -0.042], [-0.1204, -0.062, -0.0318], [-0.0448, 0.0649, 0.0014], [-0.1397, 0.1809, 0.0257], [-0.226, 0.1761, 0.1093], [0.0401, 0.096, -0.1109], [0.1584, 0.1511, -0.08], [0.2198, 0.1832, -0.1921], [0.145, 0.2617, -0.0055], [0.2368, 0.0679, -0.0111], [0.1434, -0.2488, 0.2824], [0.046, -0.1672, -0.12], [-0.0872, -0.2706, -0.0716], [-0.173, -0.0481, -0.1264], [-0.1948, -0.0768, 0.0464], [0.016, 0.0494, 0.0908], [-0.1251, 0.2689, -0.0391]],
 "forces": [[9951.0, -3452.0, 19108.0], [-11403.0, 4042.0, -21829.0], [1126.0, -409.0, 2191.0], [179.0, -173.0, 229.0], [28.0, 11.0, -10.0], [15.0, 0.0, -22.0], [-14.0, 1.0, 20.0], [9.0, 14.0, 37.0], [-37.0, -28.0, -15.0], [13.0, 10.0, -6.0], [6.0, -7.0, 3.0], [-5.0, 13.0, 2.0], [-47.0, 36.0, -66.0], [88.0, -43.0, 210.0], [111.0, -29.0, 207.0], [2.0, -19.0, -22.0], [-7.0, 22.0, -25.0], [-14.0, 0.0, -11.0], [-3.0, 12.0, -3.0]]}

C=C[C@H](OC(=O)CC(=C)C)[S@](C)=O

Energy above the relaxed shape: 379.6 kJ/mol

{"atoms": ["C", "C", "C", "O", "C", "O", "C", "C", "C", "C", "S", "C", "O", "H", "H", "H", "H", "H", "H", "H", "H", "H", "H", "H", "H", "H", "H"],
 "positions": [[-0.0306, -0.2495, 0.2223], [0.0134, -0.282, 0.091], [0.0617, -0.1758, 0.0039], [0.0678, -0.0468, 0.0557], [0.1623, 0.042, 0.0081], [0.2563, 0.0027, -0.0754], [0.1517, 0.1716, 0.0625], [0.0265, 0.2254, -0.0144], [-0.0783, 0.2722, 0.0656], [0.0271, 0.2518, -0.1528], [-0.0242, -0.1638, -0.1645], [-0.1878, -0.1284, -0.0879], [-0.0543, -0.3069, -0.2057], [-0.0708, -0.3211, 0.2923], [-0.0186, -0.1452, 0.2542], [-0.0151, -0.3859, 0.0552], [0.1616, -0.2041, -0.0308], [0.2354, 0.2204, 0.0365], [0.1332, 0.1829, 0.1634], [-0.1565, 0.3129, 0.016], [-0.0801, 0.2591, 0.1758], [-0.058, 0.3081, -0.1919], [0.0464, 0.1564, -0.1902], [0.1397, 0.3241, -0.1772], [-0.2096, -0.2013, -0.0332], [-0.1775, -0.0348, -0.0304], [-0.2658, -0.1011, -0.1819]],
 "forces": [[1369.0, 115.0, -3068.0], [-3153.0, -422.0, 4149.0], [1858.0, -479.0, -2275.0], [36.0, 1234.0, 412.0], [4642.0, -6022.0, -3189.0], [-4530.0, 1871.0, 3536.0], [-3555.0, 548.0, -1796.0], [-1965.0, 2697.0, 5885.0], [4017.0, -2463.0, 437.0], [3683.0, 2959.0, -1775.0], [-2259.0, -2088.0, 961.0], [798.0, 8274.0, -6743.0], [1118.0, 1066.0, -194.0], [25.0, -139.0, -172.0], [-63.0, -574.0, 49.0], [948.0, 1571.0, -40.0], [120.0, 80.0, -38.0], [2745.0, 1932.0, -966.0], [-428.0, -345.0, 1943.0], [-2441.0, 1280.0, -1068.0], [-22.0, 107.0, -977.0], [240.0, -478.0, 63.0], [174.0, -1221.0, -2107.0], [-3235.0, -2070.0, 435.0], [-1983.0, -6014.0, 4043.0], [-178.0, -300.0, -77.0], [2039.0, -1116.0, 2571.0]]}

CO[C@H]1CC[C@H](C(=O)O)C1

Energy above the relaxed shape: 314.9 kJ/mol

{"atoms": ["C", "O", "C", "C", "C", "C", "C", "O", "O", "C", "H", "H", "H", "H", "H", "H", "H", "H", "H", "H", "H", "H"],
 "positions": [[0.214, 0.2079, -0.0429], [0.1266, 0.1475, 0.0283], [0.0147, 0.1014, -0.0414], [0.0333, -0.0085, -0.1214], [0.048, -0.1288, -0.036], [-0.0467, -0.0972, 0.0931], [-0.1667, -0.1763, 0.0707], [-0.1878, -0.2618, -0.0093], [-0.239, -0.1826, 0.1864], [-0.0853, 0.049, 0.0627], [0.1667, 0.3047, -0.1048], [0.2614, 0.1539, -0.1307], [0.3006, 0.2661, 0.0191], [-0.0268, 0.1875, -0.1053], [-0.0515, -0.0504, -0.1882], [0.116, -0.0071, -0.1884], [0.0248, -0.2247, -0.0595], [0.1601, -0.1182, 0.013], [-0.023, -0.108, 0.191], [-0.3286, -0.2311, 0.1664], [-0.0989, 0.113, 0.1526], [-0.1799, 0.053, 0.0158]],
 "forces": [[4487.0, 6107.0, -4190.0], [-2095.0, -2302.0, 2857.0], [-2929.0, 4549.0, 1944.0], [-461.0, -6268.0, -4895.0], [4086.0, 2567.0, 6387.0], [-438.0, 1797.0, -5256.0], [-481.0, -2848.0, 2913.0], [-409.0, -8.0, -2331.0], [-3071.0, 100.0, -90.0], [213.0, 1431.0, 1129.0], [657.0, -1860.0, 1299.0], [-239.0, -3.0, 1178.0], [-1950.0, -1842.0, -1077.0], [398.0, -686.0, 1084.0], [537.0, 1961.0, 695.0], [709.0, 411.0, -604.0], [-214.0, -2348.0, -1619.0], [-2366.0, -842.0, -1179.0], [1534.0, -560.0, 2484.0], [2606.0, 1081.0, 403.0], [531.0, -362.0, -526.0], [-1106.0, -76.0, -608.0]]}

N[C@H](C[C@@H]1CO1)c1ccc([N+](=O)[O-])cc1

Energy above the relaxed shape: 216.4 kJ/mol

{"atoms": ["N", "C", "C", "C", "C", "O", "C", "C", "C", "C", "N", "O", "O", "C", "C", "H", "H", "H", "H", "H", "H", "H", "H", "H", "H", "H", "H"],
 "positions": [[0.1035, -0.2001, 0.0394], [0.0233, -0.0873, 0.0743], [-0.1257, -0.1212, 0.042], [-0.1693, -0.243, 0.1279], [-0.2873, -0.2418, 0.2108], [-0.1595, -0.2253, 0.2644], [0.059, 0.0314, -0.0071], [0.0608, 0.1628, 0.0506], [0.0858, 0.2724, -0.03], [0.1156, 0.2537, -0.1551], [0.1528, 0.383, -0.2373], [0.1803, 0.3541, -0.3411], [0.1503, 0.4883, -0.1897], [0.1328, 0.131, -0.2191], [0.1, 0.0207, -0.1381], [0.0995, -0.2861, 0.0918], [0.2103, -0.1809, 0.0471], [0.0352, -0.0674, 0.1804], [-0.1407, -0.1441, -0.0693], [-0.19, -0.0345, 0.0813], [-0.1314, -0.3433, 0.0954], [-0.3555, -0.1547, 0.2053], [-0.3387, -0.3386, 0.2255], [0.039, 0.1679, 0.1498], [0.0874, 0.3727, 0.0224], [0.1545, 0.1307, -0.3143], [0.1092, -0.0786, -0.1879]],
 "forces": [[4008.0, -718.0, -1056.0], [-1103.0, -624.0, 105.0], [-824.0, -233.0, 946.0], [1173.0, -380.0, -2558.0], [-2102.0, -379.0, -763.0], [518.0, 412.0, 1902.0], [923.0, 2127.0, 774.0], [-97.0, -2441.0, -2781.0], [-803.0, 1655.0, 5287.0], [1544.0, 1306.0, -3704.0], [-2569.0, -4216.0, 6925.0], [2832.0, -1620.0, -10267.0], [-277.0, 4569.0, 2578.0], [-2098.0, 542.0, 5845.0], [544.0, -1101.0, -2435.0], [-971.0, 181.0, 447.0], [-2431.0, 97.0, -338.0], [-451.0, 514.0, 242.0], [228.0, 550.0, 1552.0], [812.0, -998.0, -977.0], [-353.0, 915.0, 63.0], [637.0, -427.0, 298.0], [393.0, 590.0, 318.0], [-530.0, 538.0, 2535.0], [-35.0, -1082.0, -1156.0], [1238.0, -497.0, -4509.0], [-207.0, 724.0, 726.0]]}

CC(=O)OCNC(=O)CC(C)(C)C

Energy above the relaxed shape: 67.4 kJ/mol

{"atoms": ["C", "C", "O", "O", "C", "N", "C", "O", "C", "C", "C", "C", "C", "H", "H", "H", "H", "H", "H", "H", "H", "H", "H", "H", "H", "H", "H", "H", "H", "H"],
 "positions": [[-0.3908, 0.2538, -0.214], [-0.2827, 0.2417, -0.1113], [-0.1851, 0.3124, -0.1037], [-0.3061, 0.1396, -0.0272], [-0.2055, 0.1225, 0.0747], [-0.0739, 0.0882, 0.0166], [-0.048, -0.053, 0.013], [-0.1203, -0.1403, 0.0573], [0.0852, -0.0815, -0.0522], [0.1939, -0.1291, 0.0465], [0.2087, -0.0293, 0.1611], [0.3253, -0.1374, -0.0308], [0.1597, -0.267, 0.1022], [-0.3734, 0.3418, -0.2748], [-0.4878, 0.2593, -0.1654], [-0.3906, 0.1647, -0.2767], [-0.2445, 0.045, 0.1394], [-0.1936, 0.2171, 0.1267], [-0.0243, 0.1486, -0.0245], [0.1213, 0.0078, -0.1039], [0.0686, -0.1591, -0.1269], [0.2316, 0.0707, 0.1237], [0.2899, -0.0598, 0.2271], [0.1175, -0.0234, 0.2205], [0.4051, -0.1746, 0.0336], [0.3552, -0.0393, -0.0684], [0.3162, -0.2052, -0.1159], [0.1528, -0.3404, 0.0217], [0.2379, -0.2994, 0.171], [0.0645, -0.2661, 0.1549]],
 "forces": [[5.0, -33.0, -36.0], [50.0, 48.0, -9.0], [-49.0, 19.0, 2.0], [63.0, -108.0, 149.0], [1300.0, 875.0, -982.0], [-6887.0, -8362.0, 5325.0], [728.0, 1543.0, -569.0], [39.0, 958.0, -67.0], [42.0, -190.0, 25.0], [5.0, -19.0, -43.0], [13.0, 40.0, -13.0], [39.0, 8.0, 11.0], [-21.0, -6.0, -8.0], [-2.0, 1.0, 9.0], [-18.0, 10.0, 9.0], [1.0, 10.0, 10.0], [369.0, -153.0, -166.0], [-140.0, 20.0, 89.0], [4465.0, 5429.0, -3764.0], [-23.0, -12.0, 15.0], [34.0, -35.0, -31.0], [-14.0, -29.0, 11.0], [9.0, -9.0, 3.0], [-4.0, 5.0, 7.0], [-12.0, 6.0, -7.0], [-10.0, -11.0, 1.0], [-2.0, 0.0, 5.0], [-3.0, 7.0, 5.0], [6.0, -6.0, 10.0], [16.0, -6.0, 4.0]]}

C=C[C@H](NC(C)=O)OC(=O)CC#N

Energy above the relaxed shape: 35.7 kJ/mol

{"atoms": ["C", "C", "C", "N", "C", "C", "O", "O", "C", "O", "C", "C", "N", "H", "H", "H", "H", "H", "H", "H", "H", "H", "H"],
 "positions": [[0.1577, 0.0848, 0.2767], [0.1101, 0.0087, 0.1783], [0.0134, 0.0628, 0.0779], [-0.1048, -0.0067, 0.0666], [-0.2274, 0.0408, 0.049], [-0.3393, -0.0571, 0.025], [-0.2442, 0.1609, 0.0525], [0.0795, 0.082, -0.0519], [0.1177, -0.0281, -0.1163], [0.1012, -0.141, -0.0783], [0.1856, 0.0108, -0.2462], [0.2225, -0.1049, -0.3269], [0.2524, -0.1945, -0.3933], [0.1285, 0.1884, 0.2867], [0.2265, 0.0451, 0.3497], [0.1392, -0.095, 0.1683], [-0.0181, 0.1633, 0.1033], [-0.0924, -0.1155, 0.0525], [-0.3525, -0.0691, -0.0824], [-0.431, -0.0161, 0.0663], [-0.3192, -0.1547, 0.0686], [0.1191, 0.076, -0.3027], [0.2745, 0.0692, -0.2224]],
 "forces": [[-35.0, -4.0, -50.0], [-65.0, -89.0, 23.0], [525.0, 1584.0, 226.0], [1014.0, -6692.0, -468.0], [-1013.0, 1440.0, -64.0], [152.0, -117.0, 46.0], [-683.0, 663.0, -93.0], [50.0, -57.0, -85.0], [-10.0, 48.0, -20.0], [-33.0, -40.0, 29.0], [17.0, -2.0, -20.0], [-4.0, 19.0, 3.0], [2.0, -5.0, 3.0], [-4.0, 0.0, -1.0], [17.0, -12.0, 6.0], [0.0, -3.0, -2.0], [347.0, 270.0, 57.0], [-323.0, 2979.0, 428.0], [8.0, -1.0, -13.0], [53.0, 22.0, -1.0], [-9.0, 9.0, -11.0], [0.0, -4.0, 10.0], [-6.0, -5.0, -2.0]]}

O=[N+]([O-])/C=C\C=N\CCl

Energy above the relaxed shape: 42.1 kJ/mol

{"atoms": ["O", "N", "O", "C", "C", "C", "N", "C", "Cl", "H", "H", "H", "H", "H"],
 "positions": [[-0.1066, 0.3505, -0.14], [-0.058, 0.2413, -0.1038], [0.0059, 0.1743, -0.1812], [-0.0821, 0.1956, 0.0284], [-0.0548, 0.0755, 0.0804], [0.0152, -0.0392, 0.0154], [0.0338, -0.1366, 0.0882], [0.1004, -0.2483, 0.0154], [-0.0072, -0.392, 0.0235], [-0.1319, 0.2738, 0.0882], [-0.0764, 0.0576, 0.1801], [0.0429, -0.037, -0.0899], [0.1261, -0.2311, -0.0839], [0.1941, -0.2786, 0.0723]],
 "forces": [[51.0, -714.0, 1291.0], [-579.0, 1605.0, -1694.0], [890.0, -1258.0, -339.0], [-975.0, 870.0, 1724.0], [1289.0, 11.0, -2642.0], [-1254.0, 3120.0, -1397.0], [1383.0, -3723.0, 704.0], [381.0, -848.0, 3629.0], [215.0, 367.0, -163.0], [335.0, -557.0, -474.0], [-553.0, -162.0, 1679.0], [-82.0, 289.0, 61.0], [94.0, 525.0, -1762.0], [-1192.0, 475.0, -618.0]]}